## Computed conformers (gas phase, atoms numbered as in the SMILES, hydrogens last, ±0.1 kcal/mol)

### CC(C)c1cc(N)ccn1

conformer	shape	energy above the lowest (kcal/mol)
1	C1-C2-C4-C5 -121°; C5-C6-N7-H19 159°	0.00
2	C1-C2-C4-C5 -61°; C5-C6-N7-H19 24°	0.94

### CC(C)c1ccnc(Br)c1

conformer	shape	energy above the lowest (kcal/mol)
1	C1-C2-C4-C5 -62°	0.00
2	C1-C2-C4-C5 -118°	0.05

### CC(C)c1ccnc(C(C)C)c1

conformer	shape	energy above the lowest (kcal/mol)
1	C1-C2-C4-C5 119°; N7-C8-C9-C10 62°	0.00
2	C1-C2-C4-C5 -62°; N7-C8-C9-C10 -61°	0.00
3	C1-C2-C4-C5 -70°; N7-C8-C9-C10 155°	0.77
4	C1-C2-C4-C5 118°; N7-C8-C9-C10 -118°	0.82

### CC(C)c1ccnc(C(F)(F)F)c1

conformer	shape	energy above the lowest (kcal/mol)
1	C1-C2-C4-C5 114°; N7-C8-C9-F10 -60°	0.00
2	C1-C2-C4-C5 -61°; N7-C8-C9-F10 -60°	0.11

### CC(C)c1ccnc(C(N)=O)c1

conformer	shape	energy above the lowest (kcal/mol)
1	C1-C2-C4-C5 119°; N7-C8-C9-N10 1°; C8-C9-N10-H22 -179°	0.00
2	C1-C2-C4-C5 -62°; N7-C8-C9-N10 0°; C8-C9-N10-H22 0°	0.16

### CC(C)c1ccnc(C=O)c1

conformer	shape	energy above the lowest (kcal/mol)
1	C1-C2-C4-C5 -118°; N7-C8-C9-O10 180°	0.00
2	C1-C2-C4-C5 62°; N7-C8-C9-O10 180°	0.09
3	C1-C2-C4-C5 -118°; N7-C8-C9-O10 0°	4.46
4	C1-C2-C4-C5 62°; N7-C8-C9-O10 0°	4.56